Calculated length of the C-Si bond by substituent (isolated molecules)

substituent,molecule,length of the C-Si bond (Å)
aminomethyl,NC[SiH2]Cc1ccc([N+](=O)[O-])cc1,1.882
bromo,O=[N+]([O-])c1ccc(C[SiH2]Br)cc1,1.872
carbamoyl,NC(=O)[SiH2]Cc1ccc([N+](=O)[O-])cc1,1.873
hydroxy,O=[N+]([O-])c1ccc(C[SiH2]O)cc1,1.877
4-fluorophenyl,O=[N+]([O-])c1ccc(C[SiH2]c2ccc(F)cc2)cc1,1.887
H,O=[N+]([O-])c1ccc(C[SiH3])cc1,1.883